Conformers (computed, gas phase, atoms numbered as in the SMILES, hydrogens last, from a machine-learned potential, ±0.1 kcal/mol):

O=CCC(=O)c1cccc(Cc2ccccc2)c1

conformer: shape, relative energy (kcal/mol)
1: O1-C2-C3-C4 116°; C2-C3-C4-O5 95°; C3-C4-C6-C7 -172°; C9-C10-C11-C12 131°; C10-C11-C12-C13 97°, 0.00
2: O1-C2-C3-C4 116°; C2-C3-C4-O5 94°; C3-C4-C6-C7 10°; C9-C10-C11-C12 55°; C10-C11-C12-C13 61°, 0.44
3: O1-C2-C3-C4 118°; C2-C3-C4-O5 95°; C3-C4-C6-C7 8°; C9-C10-C11-C12 -55°; C10-C11-C12-C13 116°, 0.46
4: O1-C2-C3-C4 117°; C2-C3-C4-O5 94°; C3-C4-C6-C7 -170°; C9-C10-C11-C12 55°; C10-C11-C12-C13 64°, 0.55
5: O1-C2-C3-C4 122°; C2-C3-C4-O5 94°; C3-C4-C6-C7 -173°; C9-C10-C11-C12 -141°; C10-C11-C12-C13 -109°, 0.61

O=CCC(=O)c1cccc(O)c1

1: O1-C2-C3-C4 119°; C2-C3-C4-O5 94°; C3-C4-C6-C7 8°; C9-C10-O11-H19 180°, 0.00
2: O1-C2-C3-C4 113°; C2-C3-C4-O5 97°; C3-C4-C6-C7 -171°; C9-C10-O11-H19 -178°, 0.29
3: O1-C2-C3-C4 128°; C2-C3-C4-O5 1°; C3-C4-C6-C7 1°; C9-C10-O11-H19 180°, 0.39
4: O1-C2-C3-C4 119°; C2-C3-C4-O5 94°; C3-C4-C6-C7 9°; C9-C10-O11-H19 -1°, 0.71
5: O1-C2-C3-C4 118°; C2-C3-C4-O5 93°; C3-C4-C6-C7 -173°; C9-C10-O11-H19 -1°, 0.93

O=CCC(=O)c1cccc([N+](=O)[O-])c1

1: O1-C2-C3-C4 112°; C2-C3-C4-O5 95°; C3-C4-C6-C7 10°; C9-C10-N11-O12 -2°, 0.00
2: O1-C2-C3-C4 112°; C2-C3-C4-O5 94°; C3-C4-C6-C7 -174°; C9-C10-N11-O12 177°, 0.15
3: O1-C2-C3-C4 126°; C2-C3-C4-O5 -2°; C3-C4-C6-C7 179°; C9-C10-N11-O12 179°, 0.19
4: O1-C2-C3-C4 -128°; C2-C3-C4-O5 0°; C3-C4-C6-C7 -1°; C9-C10-N11-O12 178°, 0.83
5: O1-C2-C3-C4 8°; C2-C3-C4-O5 105°; C3-C4-C6-C7 4°; C9-C10-N11-O12 -179°, 1.07

O=Cc1cccc(C(=O)CC2CC2)c1

1: O1-C2-C3-C4 179°; C6-C7-C8-O9 2°; C7-C8-C10-C11 75°; C8-C10-C11-C12 146°, 0.00
2: O1-C2-C3-C4 0°; C6-C7-C8-O9 -178°; C7-C8-C10-C11 176°; C8-C10-C11-C12 -88°, 0.16
3: O1-C2-C3-C4 0°; C6-C7-C8-O9 176°; C7-C8-C10-C11 -75°; C8-C10-C11-C12 -145°, 0.22
4: O1-C2-C3-C4 0°; C6-C7-C8-O9 -3°; C7-C8-C10-C11 -176°; C8-C10-C11-C12 158°, 0.33

C#CCNC(=O)c1cccc(C#N)c1

1: C2-C3-N4-C5 -177°; C3-N4-C5-O6 3°; N4-C5-C7-C8 159°, 0.00
2: C2-C3-N4-C5 178°; C3-N4-C5-O6 -4°; N4-C5-C7-C8 23°, 0.31
3: C2-C3-N4-C5 136°; C3-N4-C5-O6 4°; N4-C5-C7-C8 157°, 0.35
4: C2-C3-N4-C5 133°; C3-N4-C5-O6 5°; N4-C5-C7-C8 -25°, 0.71

C#CCNC(=O)c1cccc(C(=O)O)c1

1: C2-C3-N4-C5 -179°; C3-N4-C5-O6 2°; N4-C5-C7-C8 163°; C10-C11-C12-O13 -180°; C11-C12-O14-H23 -180°, 0.00
2: C2-C3-N4-C5 174°; C3-N4-C5-O6 3°; N4-C5-C7-C8 159°; C10-C11-C12-O13 -1°; C11-C12-O14-H23 -180°, 0.23
3: C2-C3-N4-C5 178°; C3-N4-C5-O6 -4°; N4-C5-C7-C8 23°; C10-C11-C12-O13 0°; C11-C12-O14-H23 180°, 0.66
4: C2-C3-N4-C5 124°; C3-N4-C5-O6 6°; N4-C5-C7-C8 -24°; C10-C11-C12-O13 -1°; C11-C12-O14-H23 180°, 1.08
5: C2-C3-N4-C5 178°; C3-N4-C5-O6 -4°; N4-C5-C7-C8 24°; C10-C11-C12-O13 -179°; C11-C12-O14-H23 180°, 1.09